# Bonds broken and formed (computed, gas phase, 298.15 K, bond dissociation enthalpies in kcal/mol, ±0.5 kcal/mol)

NCC(C=O)C[SiH3] + hydrogen chloride (Cl) → NCC(C=O)C([SiH3])Cl + hydrogen ([H][H]): ΔH 17.4 kcal/mol
  broken: C-H in NCC(C=O)C[SiH3] 96.1, Cl-H in hydrogen chloride (Cl) 103.0
  formed: C-Cl in NCC(C=O)C([SiH3])Cl 77.6, H-H in hydrogen ([H][H]) 104.1